## Reaction enthalpies from bond strengths (computed, gas phase, 298.15 K, bond dissociation enthalpies in kcal/mol, machine-learned potential, ±0.5 kcal/mol)

O=C(O)CCO + N -> NO + CCC(=O)O
Broken: O-C in O=C(O)CCO 96.2, N-H in N 107.2
Formed: O-N in NO 63.6, C-H in CCC(=O)O 101.9
ΔH = 203.4 - 165.5 = 37.9 kcal/mol

NCCCCCCS + N -> NCS + CCCCCN
Broken: C-C in NCCCCCCS 83.1, N-H in N 107.2
Formed: C-N in NCS 81.1, C-H in CCCCCN 101.5
ΔH = 190.3 - 182.6 = 7.7 kcal/mol